Conformers (computed, gas phase, atoms numbered as in the SMILES, hydrogens last, machine-learned potential, ±0.1 kcal/mol):

**NCCNC(=O)CF**

| conformer | shape | relative energy (kcal/mol) |
| --- | --- | --- |
| 1 | H9-N1-C2-C3 -168°; N1-C2-C3-N4 57°; C2-C3-N4-C5 142°; C3-N4-C5-O6 1°; N4-C5-C7-F8 0° | 0.00 |
| 2 | H9-N1-C2-C3 -50°; N1-C2-C3-N4 -52°; C2-C3-N4-C5 91°; C3-N4-C5-O6 8°; N4-C5-C7-F8 -1° | 1.28 |
| 3 | H9-N1-C2-C3 -72°; N1-C2-C3-N4 177°; C2-C3-N4-C5 -82°; C3-N4-C5-O6 -1°; N4-C5-C7-F8 1° | 1.40 |
| 4 | H9-N1-C2-C3 -77°; N1-C2-C3-N4 178°; C2-C3-N4-C5 81°; C3-N4-C5-O6 1°; N4-C5-C7-F8 1° | 2.10 |

17
NCCNC(=O)CF conformer 1, 0.00 kcal/mol
N -1.372 -1.944 -0.351
C -0.363 -1.453 -1.289
C -0.268 0.056 -1.177
N 0.032 0.428 0.187
C 0.861 1.438 0.492
O 1.435 2.148 -0.318
C 1.082 1.684 1.969
F 0.365 0.803 2.764
H -1.319 -2.948 -0.256
H -2.301 -1.730 -0.689
H -0.561 -1.718 -2.332
H 0.596 -1.891 -1.011
H -1.211 0.510 -1.494
H 0.519 0.453 -1.814
H -0.403 -0.101 0.925
H 2.141 1.568 2.188
H 0.769 2.698 2.206

17
NCCNC(=O)CF conformer 2, 1.28 kcal/mol
N 0.464 1.079 -1.592
C -0.706 0.239 -1.806
C -1.326 -0.155 -0.473
N -0.372 -0.723 0.455
C 0.297 0.058 1.323
O 0.084 1.245 1.509
C 1.375 -0.633 2.129
F 1.471 -1.983 1.825
H 0.247 1.842 -0.962
H 0.787 1.475 -2.463
H -0.388 -0.658 -2.342
H -1.498 0.709 -2.401
H -2.131 -0.870 -0.637
H -1.746 0.725 0.012
H -0.034 -1.660 0.325
H 2.329 -0.160 1.909
H 1.146 -0.530 3.187

17
NCCNC(=O)CF conformer 3, 1.40 kcal/mol
N 1.534 0.790 -2.457
C 0.631 0.040 -1.590
C 1.069 0.235 -0.147
N 0.187 -0.427 0.792
C -0.963 0.143 1.193
O -1.361 1.236 0.829
C -1.792 -0.664 2.169
F -1.184 -1.865 2.501
H 1.363 1.782 -2.356
H 1.364 0.566 -3.427
H -0.420 0.331 -1.677
H 0.706 -1.017 -1.846
H 2.078 -0.148 -0.013
H 1.072 1.299 0.088
H 0.407 -1.340 1.147
H -2.758 -0.878 1.718
H -1.932 -0.082 3.077

17
NCCNC(=O)CF conformer 4, 2.10 kcal/mol
N -0.871 2.551 -1.330
C -0.892 1.320 -0.549
C 0.538 0.908 -0.230
N 0.598 -0.285 0.592
C 0.474 -1.513 0.057
O 0.319 -1.745 -1.129
C 0.547 -2.666 1.036
F 0.722 -2.231 2.342
H -0.683 3.348 -0.737
H -1.768 2.715 -1.763
H -1.345 0.533 -1.151
H -1.461 1.392 0.385
H 1.053 1.709 0.300
H 1.068 0.719 -1.161
H 0.692 -0.218 1.589
H -0.377 -3.235 0.981
H 1.387 -3.303 0.767

**NCCNC(=O)CN**

| conformer | shape | relative energy (kcal/mol) |
| --- | --- | --- |
| 1 | H9-N1-C2-C3 72°; N1-C2-C3-N4 58°; C2-C3-N4-C5 144°; C3-N4-C5-O6 -1°; N4-C5-C7-N8 12° | 0.00 |
| 2 | H9-N1-C2-C3 64°; N1-C2-C3-N4 -59°; C2-C3-N4-C5 97°; C3-N4-C5-O6 0°; N4-C5-C7-N8 -13°; hydrogen bond N4-H···N8 2.16 Å | 0.14 |
| 3 | H9-N1-C2-C3 -169°; N1-C2-C3-N4 63°; C2-C3-N4-C5 91°; C3-N4-C5-O6 7°; N4-C5-C7-N8 18° | 0.32 |
| 4 | H9-N1-C2-C3 71°; N1-C2-C3-N4 -177°; C2-C3-N4-C5 80°; C3-N4-C5-O6 2°; N4-C5-C7-N8 -14° | 0.69 |

19
NCCNC(=O)CN conformer 1, 0.00 kcal/mol
N 0.085 -2.543 0.522
C -0.362 -2.102 -0.800
C -1.136 -0.806 -0.668
N -0.318 0.209 -0.053
C -0.391 1.505 -0.408
O -1.122 1.940 -1.285
C 0.508 2.443 0.383
N 1.495 1.746 1.202
H -0.703 -2.875 1.063
H 0.729 -3.316 0.443
H -0.987 -2.834 -1.322
H 0.523 -1.925 -1.411
H -1.452 -0.436 -1.641
H -2.041 -0.980 -0.076
H 0.283 -0.039 0.718
H -0.153 3.011 1.037
H 0.927 3.149 -0.337
H 2.320 1.527 0.662
H 1.793 2.327 1.971

19
NCCNC(=O)CN conformer 2, 0.14 kcal/mol
N -1.324 -2.208 0.390
C -1.960 -1.001 0.893
C -1.630 0.278 0.127
N -0.213 0.569 0.108
C 0.583 0.230 -0.927
O 0.200 -0.340 -1.938
C 2.050 0.593 -0.751
N 2.287 1.511 0.360
H -0.321 -2.129 0.494
H -1.484 -2.287 -0.608
H -1.677 -0.881 1.941
H -3.042 -1.139 0.873
H -2.158 1.125 0.566
H -1.945 0.176 -0.911
H 0.247 1.016 0.884
H 2.399 0.951 -1.720
H 2.572 -0.343 -0.552
H 3.227 1.409 0.712
H 2.189 2.470 0.058

19
NCCNC(=O)CN conformer 3, 0.32 kcal/mol
N 2.447 -0.353 0.518
C 1.487 0.031 1.552
C 0.563 1.115 1.022
N -0.225 0.660 -0.098
C -1.439 0.103 0.080
O -2.023 0.051 1.152
C -2.087 -0.440 -1.186
N -1.136 -0.633 -2.276
H 2.944 -1.191 0.786
H 3.145 0.371 0.403
H 1.955 0.387 2.476
H 0.884 -0.841 1.802
H 1.149 1.981 0.708
H -0.125 1.429 1.804
H 0.201 0.520 -0.999
H -2.826 0.301 -1.491
H -2.634 -1.337 -0.892
H -0.674 -1.528 -2.194
H -1.608 -0.625 -3.168

19
NCCNC(=O)CN conformer 4, 0.69 kcal/mol
N -0.264 -3.198 -1.121
C -0.589 -1.800 -0.853
C 0.695 -1.046 -0.545
N 0.454 0.338 -0.200
C 0.055 0.695 1.036
O -0.103 -0.092 1.956
C -0.212 2.181 1.224
N 0.311 2.999 0.133
H 0.022 -3.654 -0.264
H -1.080 -3.693 -1.451
H -1.282 -1.652 -0.020
H -1.047 -1.376 -1.748
H 1.194 -1.519 0.301
H 1.364 -1.088 -1.402
H 0.506 1.075 -0.884
H 0.169 2.440 2.213
H -1.295 2.293 1.260
H -0.185 3.876 0.076
H 1.284 3.221 0.290

**NCCNC(=O)CO**

| conformer | shape | relative energy (kcal/mol) |
| --- | --- | --- |
| 1 | H9-N1-C2-C3 -73°; N1-C2-C3-N4 -55°; C2-C3-N4-C5 -153°; C3-N4-C5-O6 2°; N4-C5-C7-O8 -179°; hydrogen bond O8-H···O6 1.98 Å | 0.00 |
| 2 | H9-N1-C2-C3 -72°; N1-C2-C3-N4 -57°; C2-C3-N4-C5 -148°; C3-N4-C5-O6 2°; N4-C5-C7-O8 -7° | 1.61 |
| 3 | H9-N1-C2-C3 74°; N1-C2-C3-N4 -60°; C2-C3-N4-C5 -85°; C3-N4-C5-O6 -2°; N4-C5-C7-O8 6° | 2.22 |
| 4 | H9-N1-C2-C3 -58°; N1-C2-C3-N4 -177°; C2-C3-N4-C5 84°; C3-N4-C5-O6 3°; N4-C5-C7-O8 -177°; hydrogen bond O8-H···O6 1.98 Å | 2.35 |

18
NCCNC(=O)CO conformer 1, 0.00 kcal/mol
N -0.099 -2.470 0.891
C -0.979 -1.980 -0.170
C -0.280 -0.872 -0.932
N 0.133 0.158 -0.005
C 0.278 1.445 -0.365
O 0.037 1.870 -1.486
C 0.760 2.397 0.719
O 0.838 3.696 0.209
H 0.654 -3.021 0.498
H -0.603 -3.076 1.523
H -1.875 -1.575 0.301
H -1.293 -2.753 -0.877
H 0.586 -1.275 -1.467
H -0.941 -0.426 -1.671
H 0.414 -0.153 0.910
H 1.740 2.064 1.074
H 0.066 2.357 1.564
H 0.564 3.612 -0.717

18
NCCNC(=O)CO conformer 2, 1.61 kcal/mol
N -0.937 -0.109 -2.294
C -1.800 -0.061 -1.114
C -1.129 0.762 -0.033
N 0.168 0.209 0.275
C 0.704 0.275 1.508
O 0.148 0.760 2.481
C 2.103 -0.306 1.638
O 2.583 -0.963 0.478
H -0.930 0.790 -2.760
H -1.282 -0.781 -2.965
H -1.930 -1.082 -0.753
H -2.794 0.354 -1.309
H -1.033 1.800 -0.367
H -1.719 0.769 0.882
H 0.735 -0.128 -0.485
H 2.108 -0.955 2.514
H 2.779 0.523 1.837
H 2.228 -1.853 0.466

18
NCCNC(=O)CO conformer 3, 2.22 kcal/mol
N 1.108 -2.253 0.064
C 0.004 -1.913 -0.832
C 0.200 -0.512 -1.381
N 0.239 0.487 -0.332
C -0.886 1.030 0.175
O -2.013 0.761 -0.206
C -0.674 2.027 1.303
O 0.686 2.331 1.567
H 1.009 -1.747 0.935
H 1.078 -3.234 0.303
H 0.014 -2.613 -1.668
H -0.982 -1.970 -0.360
H -0.620 -0.258 -2.050
H 1.141 -0.462 -1.925
H 1.108 0.743 0.103
H -1.091 1.587 2.207
H -1.259 2.916 1.069
H 0.940 3.080 1.028

18
NCCNC(=O)CO conformer 4, 2.35 kcal/mol
N -1.024 -2.689 1.446
C -1.033 -1.434 0.714
C 0.175 -1.219 -0.194
N 0.153 0.074 -0.852
C 0.609 1.184 -0.237
O 1.120 1.176 0.872
C 0.468 2.491 -1.002
O 1.043 3.533 -0.270
H -0.971 -3.479 0.817
H -0.220 -2.740 2.057
H -1.945 -1.386 0.117
H -1.077 -0.614 1.431
H 0.218 -1.994 -0.960
H 1.089 -1.273 0.397
H -0.304 0.172 -1.740
H -0.595 2.682 -1.177
H 0.956 2.393 -1.975
H 1.339 3.122 0.555

**NCCNC(=O)COC(F)(F)F**

| conformer | shape | relative energy (kcal/mol) |
| --- | --- | --- |
| 1 | H13-N1-C2-C3 -167°; N1-C2-C3-N4 56°; C2-C3-N4-C5 142°; C3-N4-C5-O6 1°; N4-C5-C7-O8 -5° | 0.00 |
| 2 | H13-N1-C2-C3 -165°; N1-C2-C3-N4 56°; C2-C3-N4-C5 134°; C3-N4-C5-O6 5°; N4-C5-C7-O8 6° | 0.25 |
| 3 | H13-N1-C2-C3 -168°; N1-C2-C3-N4 56°; C2-C3-N4-C5 144°; C3-N4-C5-O6 2°; N4-C5-C7-O8 1° | 0.27 |
| 4 | H13-N1-C2-C3 61°; N1-C2-C3-N4 -178°; C2-C3-N4-C5 84°; C3-N4-C5-O6 3°; N4-C5-C7-O8 4° | 1.80 |
| 5 | H13-N1-C2-C3 -165°; N1-C2-C3-N4 -177°; C2-C3-N4-C5 -82°; C3-N4-C5-O6 -1°; N4-C5-C7-O8 -2° | 2.22 |

**NCCNC(=O)Cc1ccc(F)cc1**

| conformer | shape | relative energy (kcal/mol) |
| --- | --- | --- |
| 1 | H15-N1-C2-C3 -170°; N1-C2-C3-N4 56°; C2-C3-N4-C5 159°; C3-N4-C5-O6 -6°; N4-C5-C7-C8 -97° | 0.00 |
| 2 | H15-N1-C2-C3 -73°; N1-C2-C3-N4 -56°; C2-C3-N4-C5 -144°; C3-N4-C5-O6 -3°; N4-C5-C7-C8 -99° | 0.02 |
| 3 | H15-N1-C2-C3 -71°; N1-C2-C3-N4 -55°; C2-C3-N4-C5 -170°; C3-N4-C5-O6 10°; N4-C5-C7-C8 73° | 0.18 |
| 4 | H15-N1-C2-C3 81°; N1-C2-C3-N4 59°; C2-C3-N4-C5 99°; C3-N4-C5-O6 16°; N4-C5-C7-C8 66° | 0.22 |
| 5 | H15-N1-C2-C3 -71°; N1-C2-C3-N4 60°; C2-C3-N4-C5 82°; C3-N4-C5-O6 0°; N4-C5-C7-C8 2° | 0.31 |

**NCCNC(=O)Cc1ccccc1**

| conformer | shape | relative energy (kcal/mol) |
| --- | --- | --- |
| 1 | H14-N1-C2-C3 -72°; N1-C2-C3-N4 -56°; C2-C3-N4-C5 -149°; C3-N4-C5-O6 1°; N4-C5-C7-C8 5° | 0.00 |
| 2 | H14-N1-C2-C3 162°; N1-C2-C3-N4 56°; C2-C3-N4-C5 77°; C3-N4-C5-O6 14°; N4-C5-C7-C8 63° | 0.42 |
| 3 | H14-N1-C2-C3 -74°; N1-C2-C3-N4 -56°; C2-C3-N4-C5 -141°; C3-N4-C5-O6 -4°; N4-C5-C7-C8 -96° | 0.71 |
| 4 | H14-N1-C2-C3 82°; N1-C2-C3-N4 59°; C2-C3-N4-C5 100°; C3-N4-C5-O6 16°; N4-C5-C7-C8 71° | 0.72 |
| 5 | H14-N1-C2-C3 171°; N1-C2-C3-N4 -55°; C2-C3-N4-C5 -166°; C3-N4-C5-O6 9°; N4-C5-C7-C8 62° | 0.73 |